Computed heats of reaction (isolated molecules, 298.15 K, from a machine-learned potential, ±0.9 kcal/mol)

reaction	type	reaction enthalpy (kcal/mol)
Sc1ccc2ccc(-c3ccccc3)nc2c1 + O[N+](=O)[O-] (nitric acid) -> O=[N+]([O-])c1c(S)ccc2ccc(-c3ccccc3)nc12 + O (water)	nitration of the aromatic ring with nitric acid	-24.6
Sc1ccc2ccc(-c3ccccc3)nc2c1 + ClCl (chlorine) -> Sc1cc(Cl)c2ccc(-c3ccccc3)nc2c1 + Cl (hydrogen chloride)	chlorination of the aromatic ring	-28.9
Sc1ccc2ccc(-c3ccccc3)nc2c1 + O[N+](=O)[O-] (nitric acid) -> O=[N+]([O-])c1cc2ccc(-c3ccccc3)nc2cc1S + O (water)	nitration of the aromatic ring with nitric acid	-26.1
Sc1ccc2ccc(-c3ccccc3)nc2c1 + ClCl (chlorine) -> Sc1ccc2ccc(-c3cccc(Cl)c3)nc2c1 + Cl (hydrogen chloride)	chlorination of the aromatic ring	-29.5
Sc1ccc2ccc(C3CC3)cc2n1 + ClCl (chlorine) -> Sc1ccc2ccc(C3(Cl)CC3)cc2n1 + Cl (hydrogen chloride)	chlorination of a saturated carbon	-28.0
Sc1ccc2ccc(C3CC3)cc2n1 + ClCl (chlorine) -> Sc1ccc2ccc(C3CC3Cl)cc2n1 + Cl (hydrogen chloride)	chlorination of a saturated carbon	-27.9
Sc1ccc2ccc(C3CC3)cc2n1 + [H][H] (hydrogen) -> CCCc1ccc2ccc(S)nc2c1	opening of the three-membered ring with hydrogen	-35.6
Sc1ccc2ccc(C3CC3)cc2n1 + ClCl (chlorine) -> Sc1ccc2cc(Cl)c(C3CC3)cc2n1 + Cl (hydrogen chloride)	chlorination of the aromatic ring	-28.6
Sc1ccc2ccc(C3CC3)cc2n1 + O[N+](=O)[O-] (nitric acid) -> O=[N+]([O-])c1cc(S)nc2cc(C3CC3)ccc12 + O (water)	nitration of the aromatic ring with nitric acid	-25.0
Sc1ccc2ccc(C3CC3)cc2n1 + ClCl (chlorine) -> Sc1ccc2c(Cl)cc(C3CC3)cc2n1 + Cl (hydrogen chloride)	chlorination of the aromatic ring	-29.4
Sc1ccc2ccc(C3CC3)cc2n1 + O[N+](=O)[O-] (nitric acid) -> O=[N+]([O-])c1cc2ccc(S)nc2cc1C1CC1 + O (water)	nitration of the aromatic ring with nitric acid	-27.0
Sc1ccc2ccc(C3CC3)cc2n1 + [H][H] (hydrogen) -> CC(C)c1ccc2ccc(S)nc2c1	opening of the three-membered ring with hydrogen	-36.6